## Calculated reaction enthalpies from bond strengths (isolated molecules, 298.15 K, bond dissociation enthalpies in kJ/mol, ±2 kJ/mol)

CS(=O)(=O)CC(=O)Nc1cccc(CN)c1 + hydrogen peroxide (OO) -> CS(=O)(=O)CC(=O)NO + NCc1cccc(O)c1: ΔH -86.2 kJ/mol
  broken: N-C in CS(=O)(=O)CC(=O)Nc1cccc(CN)c1 474.8, O-O in hydrogen peroxide (OO) 209.5
  formed: N-O in CS(=O)(=O)CC(=O)NO 302.9, C-O in NCc1cccc(O)c1 467.6

C=Cc1cc(C(F)(F)F)on1 + methane (C) -> propene (C=CC) + FC(F)(F)c1ccno1: ΔH 35.2 kJ/mol
  broken: C-C in C=Cc1cc(C(F)(F)F)on1 513.6, C-H in methane (C) 438.0
  formed: C-C in propene (C=CC) 423.0, C-H in FC(F)(F)c1ccno1 493.4

C=COOC + methane (C) -> methyl vinyl ether (C=COC) + methanol (CO): ΔH -199.5 kJ/mol
  broken: O-O in C=COOC 68.8, C-H in methane (C) 438.0
  formed: O-C in methyl vinyl ether (C=COC) 268.2, O-H in methanol (CO) 438.1

C=CCSC=CCN + bromine (BrBr) -> C=CCSC=CBr + NCBr: ΔH -39.7 kJ/mol
  broken: C-C in C=CCSC=CCN 392.1, Br-Br in bromine (BrBr) 192.5
  formed: C-Br in C=CCSC=CBr 339.2, C-Br in NCBr 285.1